Conformers (computed, gas phase, atoms numbered as in the SMILES, hydrogens last, ±0.4 kJ/mol)

**CC(C)C/C(O)=C/C=O**

| conformer | shape | energy above the lowest (kJ/mol) |
| --- | --- | --- |
| 1 | C1-C2-C4-C5 62°; C2-C4-C5-O6 61°; C4-C5-O6-H19 -180°; C5-C7-C8-O9 0°; hydrogen bond O6-H···O9 1.66 Å | 0.00 |
| 2 | C1-C2-C4-C5 -61°; C2-C4-C5-O6 95°; C4-C5-O6-H19 -178°; C5-C7-C8-O9 0°; hydrogen bond O6-H···O9 1.65 Å | 3.81 |
| 3 | C1-C2-C4-C5 -65°; C2-C4-C5-O6 78°; C4-C5-O6-H19 -179°; C5-C7-C8-O9 0°; hydrogen bond O6-H···O9 1.65 Å | 5.88 |
| 4 | C1-C2-C4-C5 -66°; C2-C4-C5-O6 -179°; C4-C5-O6-H19 -180°; C5-C7-C8-O9 0°; hydrogen bond O6-H···O9 1.64 Å | 17.56 |

**CC(C)C/C(O)=C\CCl**

| conformer | shape | energy above the lowest (kJ/mol) |
| --- | --- | --- |
| 1 | C1-C2-C4-C5 -171°; C2-C4-C5-O6 68°; C4-C5-O6-H19 -177°; C5-C7-C8-Cl9 108° | 0.00 |
| 2 | C1-C2-C4-C5 -171°; C2-C4-C5-O6 70°; C4-C5-O6-H19 -179°; C5-C7-C8-Cl9 -105° | 0.67 |
| 3 | C1-C2-C4-C5 178°; C2-C4-C5-O6 99°; C4-C5-O6-H19 -176°; C5-C7-C8-Cl9 104° | 2.11 |
| 4 | C1-C2-C4-C5 -68°; C2-C4-C5-O6 -84°; C4-C5-O6-H19 -179°; C5-C7-C8-Cl9 108° | 5.72 |
| 5 | C1-C2-C4-C5 -60°; C2-C4-C5-O6 82°; C4-C5-O6-H19 -178°; C5-C7-C8-Cl9 115° | 5.76 |

**CC(C)C/C(O)=C\P(C)C**

| conformer | shape | energy above the lowest (kJ/mol) |
| --- | --- | --- |
| 1 | C1-C2-C4-C5 -176°; C2-C4-C5-O6 67°; C4-C5-O6-H20 -179°; C5-C7-P8-C9 -138° | 0.00 |
| 2 | C1-C2-C4-C5 -58°; C2-C4-C5-O6 97°; C4-C5-O6-H20 -178°; C5-C7-P8-C9 -138° | 3.86 |
| 3 | C1-C2-C4-C5 -57°; C2-C4-C5-O6 91°; C4-C5-O6-H20 1°; C5-C7-P8-C9 -139° | 9.61 |
| 4 | C1-C2-C4-C5 62°; C2-C4-C5-O6 77°; C4-C5-O6-H20 1°; C5-C7-P8-C9 -136° | 10.42 |